Computed conformers (isolated molecules, atoms numbered as in the SMILES, hydrogens last, ±0.1 kcal/mol)

CN(C)CNCC(N)=O

conformer: shape, energy above the lowest (kcal/mol)
1: C1-N2-C4-N5 -169°; N2-C4-N5-C6 -180°; C4-N5-C6-C7 84°; N5-C6-C7-N8 20°; C6-C7-N8-H21 178°, 0.00
2: C1-N2-C4-N5 69°; N2-C4-N5-C6 73°; C4-N5-C6-C7 -164°; N5-C6-C7-N8 18°; C6-C7-N8-H21 175°, 0.26
3: C1-N2-C4-N5 -71°; N2-C4-N5-C6 -179°; C4-N5-C6-C7 -170°; N5-C6-C7-N8 19°; C6-C7-N8-H21 176°, 0.63
4: C1-N2-C4-N5 64°; N2-C4-N5-C6 -170°; C4-N5-C6-C7 85°; N5-C6-C7-N8 18°; C6-C7-N8-H21 1°, 0.73
5: C1-N2-C4-N5 -174°; N2-C4-N5-C6 59°; C4-N5-C6-C7 50°; N5-C6-C7-N8 -100°; C6-C7-N8-H21 19°, 1.07

C#CC#Cc1cnc(N)c(B(O)OC(=O)OC)c1

1: N7-C8-N9-H21 -3°; C8-C10-B11-O12 -1°; C10-B11-O12-H23 180°; C10-B11-O13-C14 -180°; B11-O13-C14-O15 0°; hydrogen bond N9-H···O12 2.03 Å; hydrogen bond O12-H···O15 1.83 Å, 0.00
2: N7-C8-N9-H21 -3°; C8-C10-B11-O12 -1°; C10-B11-O12-H23 -180°; C10-B11-O13-C14 -180°; B11-O13-C14-O15 0°; hydrogen bond N9-H···O12 2.03 Å; hydrogen bond O12-H···O15 1.81 Å, 2.85